**Vibrations (computed, isolated molecules, harmonic)**

CC(=O)[C@H]1C(=O)N[C@@H]1B(O)O, C5H8BNO4

Harmonic vibrations (cm^-1): 47, 60, 72, 105, 149, 152, 190, 238, 345, 354, 446, 455, 515, 545, 569, 594, 652, 674, 688, 745, 812, 889, 939, 969, 978, 1032, 1042, 1050, 1064, 1154, 1163, 1188, 1239, 1276, 1337, 1362, 1400, 1413, 1470, 1476, 1486, 1777, 1848, 3040, 3093, 3098, 3112, 3167, 3598, 3826, 3856
Zero-point energy: 89.7 kcal/mol
Entropy at 298.15 K (vibrations below 60 cm^-1 counted as 60): 443.0 J/(mol K)
Rotational constants (GHz): 1.609, 0.805, 0.615

CC(=O)NC/C=C/C(=O)CCN, C8H14N2O2

Harmonic vibrations (cm^-1): 18, 29, 38, 49, 65, 129, 149, 161, 190, 228, 260, 296, 312, 395, 428, 435, 499, 530, 555, 618, 635, 707, 759, 797, 874, 886, 915, 947, 974, 1005, 1015, 1057, 1063, 1066, 1125, 1152, 1168, 1232, 1243, 1264, 1270, 1309, 1323, 1356, 1399, 1406, 1414, 1432, 1452, 1462, 1480, 1496, 1508, 1556, 1657, 1698, 1732, 1757, 3012, 3037, 3046, 3058, 3083, 3089, 3097, 3145, 3148, 3166, 3181, 3510, 3594, 3662
Zero-point energy: 138.4 kcal/mol
Entropy at 298.15 K (vibrations below 60 cm^-1 counted as 60): 499.7 J/(mol K)
Rotational constants (GHz): 2.343, 0.326, 0.309

CC(=O)NC/C=C\C(=O)CCN, C8H14N2O2

Harmonic vibrations (cm^-1): 22, 41, 48, 60, 67, 108, 137, 172, 219, 276, 294, 312, 336, 368, 424, 458, 509, 548, 596, 627, 662, 692, 775, 842, 874, 880, 918, 937, 966, 1009, 1012, 1058, 1063, 1076, 1099, 1122, 1134, 1204, 1229, 1240, 1282, 1313, 1354, 1387, 1398, 1408, 1429, 1445, 1447, 1475, 1482, 1492, 1507, 1541, 1653, 1666, 1731, 1740, 3008, 3029, 3058, 3077, 3088, 3089, 3144, 3145, 3148, 3165, 3185, 3511, 3596, 3634
Zero-point energy: 138.7 kcal/mol
Entropy at 298.15 K (vibrations below 60 cm^-1 counted as 60): 495.1 J/(mol K)
Rotational constants (GHz): 2.017, 0.399, 0.372

O=C[C@]1(O)CO[C@H](F)O1, C4H5FO4

Harmonic vibrations (cm^-1): 45, 108, 146, 277, 318, 392, 405, 443, 498, 540, 601, 787, 845, 866, 926, 988, 1004, 1030, 1067, 1103, 1130, 1195, 1231, 1323, 1344, 1380, 1381, 1407, 1461, 1515, 1788, 3005, 3058, 3175, 3179, 3725
Zero-point energy: 62.5 kcal/mol
Entropy at 298.15 K (vibrations below 60 cm^-1 counted as 60): 370.0 J/(mol K)
Rotational constants (GHz): 3.131, 1.304, 1.133

CN(C)c1cc(O)n[nH]1, C5H9N3O

Harmonic vibrations (cm^-1): 37, 138, 183, 208, 233, 247, 284, 375, 391, 404, 450, 533, 587, 680, 698, 744, 749, 952, 1010, 1046, 1083, 1128, 1134, 1176, 1179, 1221, 1266, 1305, 1365, 1449, 1455, 1480, 1501, 1504, 1509, 1521, 1564, 1596, 1637, 2989, 2993, 3091, 3101, 3134, 3143, 3295, 3719, 3816
Zero-point energy: 93.4 kcal/mol
Entropy at 298.15 K (vibrations below 60 cm^-1 counted as 60): 388.4 J/(mol K)
Rotational constants (GHz): 4.096, 1.068, 0.864